Enthalpies of homolysis, calculated (gas phase, 298.15 K, some bonds left out, machine-learned potential, ±0.5 kcal/mol)

COC(O)(Cc1ccc(F)cc1)[Si](C)(C)C:

bond: radicals formed, enthalpy of homolysis (kcal/mol)
C-O: [CH3] (methyl radical) + C[Si](C)(C)C([O])(O)Cc1ccc(F)cc1, 66.4
C-O: C[O] (methoxy radical) + C[Si](C)(C)[C](O)Cc1ccc(F)cc1, 81.5
C-O: CO[C](Cc1ccc(F)cc1)[Si](C)(C)C + [OH] (hydroxyl radical), 92.4
C-C: CO[C](O)[Si](C)(C)C + [CH2]c1ccc(F)cc1, 71.4
C-C: [CH2]C(O)(OC)[Si](C)(C)C + Fc1cc[c]cc1, 102.9
C-F: COC(O)(Cc1cc[c]cc1)[Si](C)(C)C + [F] (fluorine atom), 126.6
C-Si: CO[C](O)Cc1ccc(F)cc1 + C[Si](C)C, 81.8
C-Si: COC(O)(Cc1ccc(F)cc1)[Si](C)C + [CH3] (methyl radical), 91.8
C-H: [CH2]OC(O)(Cc1ccc(F)cc1)[Si](C)(C)C + [H] (hydrogen atom), 96.4
O-H: COC([O])(Cc1ccc(F)cc1)[Si](C)(C)C + [H] (hydrogen atom), 89.4
C-H: COC(O)([CH]c1ccc(F)cc1)[Si](C)(C)C + [H] (hydrogen atom), 87.5
C-H: COC(O)(Cc1[c]cc(F)cc1)[Si](C)(C)C + [H] (hydrogen atom), 112.8
C-H: COC(O)(Cc1c[c]c(F)cc1)[Si](C)(C)C + [H] (hydrogen atom), 114.9
C-H: [CH2][Si](C)(C)C(O)(Cc1ccc(F)cc1)OC + [H] (hydrogen atom), 100.7

COC(O)(Cc1ccccc1)C(C)C:

C-O: [CH3] (methyl radical) + CC(C)C([O])(O)Cc1ccccc1, 82.7
C-O: C[O] (methoxy radical) + CC(C)[C](O)Cc1ccccc1, 89.4
C-O: CO[C](Cc1ccccc1)C(C)C + [OH] (hydroxyl radical), 100.9
C-C: CO[C](O)C(C)C + [CH2]c1ccccc1 (benzyl radical), 76.3
C-C: [CH2]C(O)(OC)C(C)C + [c]1ccccc1 (phenyl radical), 104.9
C-C: CO[C](O)Cc1ccccc1 + C[CH]C (isopropyl radical), 86.8
C-C: C[CH]C(O)(Cc1ccccc1)OC + [CH3] (methyl radical), 87.7
C-H: [CH2]OC(O)(Cc1ccccc1)C(C)C + [H] (hydrogen atom), 95.9
O-H: COC([O])(Cc1ccccc1)C(C)C + [H] (hydrogen atom), 105.8
C-H: COC(O)([CH]c1ccccc1)C(C)C + [H] (hydrogen atom), 89.7
C-H: COC(O)(Cc1[c]cccc1)C(C)C + [H] (hydrogen atom), 113.3
C-H: COC(O)(Cc1c[c]ccc1)C(C)C + [H] (hydrogen atom), 112.5
C-H: COC(O)(Cc1cc[c]cc1)C(C)C + [H] (hydrogen atom), 112.8
C-H: COC(O)(Cc1ccccc1)[C](C)C + [H] (hydrogen atom), 96.0
C-H: [CH2]C(C)C(O)(Cc1ccccc1)OC + [H] (hydrogen atom), 101.1

COC(O)(Cc1ccco1)[Si](C)(C)C:

C-O: [CH3] (methyl radical) + C[Si](C)(C)C([O])(O)Cc1ccco1, 67.1
C-O: C[O] (methoxy radical) + C[Si](C)(C)[C](O)Cc1ccco1, 81.7
C-O: CO[C](Cc1ccco1)[Si](C)(C)C + [OH] (hydroxyl radical), 92.6
C-C: CO[C](O)[Si](C)(C)C + [CH2]c1ccco1, 68.4
C-C: [CH2]C(O)(OC)[Si](C)(C)C + [c]1ccco1, 111.7
C-Si: CO[C](O)Cc1ccco1 + C[Si](C)C, 82.3
C-Si: COC(O)(Cc1ccco1)[Si](C)C + [CH3] (methyl radical), 92.9
C-H: [CH2]OC(O)(Cc1ccco1)[Si](C)(C)C + [H] (hydrogen atom), 96.0
O-H: COC([O])(Cc1ccco1)[Si](C)(C)C + [H] (hydrogen atom), 90.0
C-H: COC(O)([CH]c1ccco1)[Si](C)(C)C + [H] (hydrogen atom), 84.8
C-H: COC(O)(Cc1[c]cco1)[Si](C)(C)C + [H] (hydrogen atom), 119.8
C-H: COC(O)(Cc1c[c]co1)[Si](C)(C)C + [H] (hydrogen atom), 119.9
C-H: COC(O)(Cc1cc[c]o1)[Si](C)(C)C + [H] (hydrogen atom), 119.8
C-H: [CH2][Si](C)(C)C(O)(Cc1ccco1)OC + [H] (hydrogen atom), 101.0

COC(O)(Cl)CF:

C-O: C[O] (methoxy radical) + O[C](Cl)CF, 91.7
C-O: CO[C](Cl)CF + [OH] (hydroxyl radical), 99.6
C-Cl: CO[C](O)CF + [Cl] (chlorine atom), 84.1
C-C: CO[C](O)Cl + [CH2]F, 89.9
C-F: [CH2]C(O)(Cl)OC + [F] (fluorine atom), 112.4
C-H: [CH2]OC(O)(Cl)CF + [H] (hydrogen atom), 100.0
C-H: COC(O)(Cl)[CH]F + [H] (hydrogen atom), 101.3

COC(O)(S)CC1CC1:

C-O: C[O] (methoxy radical) + O[C](S)CC1CC1, 85.2
C-O: CO[C](S)CC1CC1 + [OH] (hydroxyl radical), 96.1
C-S: CO[C](O)CC1CC1 + [SH] (sulfanyl radical), 72.4
C-C: CO[C](O)S + [CH2]C1CC1, 83.1
C-C: [CH2]C(O)(S)OC + [CH]1CC1, 99.6
C-H: [CH2]OC(O)(S)CC1CC1 + [H] (hydrogen atom), 97.5
S-H: COC(O)([S])CC1CC1 + [H] (hydrogen atom), 88.8
C-H: COC(O)(S)[CH]C1CC1 + [H] (hydrogen atom), 96.7
C-H: COC(O)(S)C[C]1CC1 + [H] (hydrogen atom), 106.2
C-H: COC(O)(S)CC1[CH]C1 + [H] (hydrogen atom), 107.7

COC(O)([SiH3])CNC(C)=O:

C-O: [CH3] (methyl radical) + CC(=O)NCC([O])(O)[SiH3], 71.9
C-O: C[O] (methoxy radical) + CC(=O)NC[C](O)[SiH3], 79.0
C-O: CO[C]([SiH3])CNC(C)=O + [OH] (hydroxyl radical), 92.2
C-Si: CO[C](O)CNC(C)=O + [SiH3], 74.2
C-C: CO[C](O)[SiH3] + [CH2]NC(C)=O, 79.7
C-N: [CH2]C(O)([SiH3])OC + CC([NH])=O, 98.1
C-N: COC(O)([SiH3])C[NH] + C[C]=O (acetyl radical), 98.3
C-C: COC(O)([SiH3])CN[C]=O + [CH3] (methyl radical), 90.1
C-H: [CH2]OC(O)([SiH3])CNC(C)=O + [H] (hydrogen atom), 95.9
O-H: COC([O])([SiH3])CNC(C)=O + [H] (hydrogen atom), 93.9
Si-H: COC(O)([SiH2])CNC(C)=O + [H] (hydrogen atom), 91.9
C-H: COC(O)([SiH3])[CH]NC(C)=O + [H] (hydrogen atom), 93.4
N-H: COC(O)([SiH3])C[N]C(C)=O + [H] (hydrogen atom), 109.4
C-H: [CH2]C(=O)NCC(O)([SiH3])OC + [H] (hydrogen atom), 98.6

COC(O)CBr:

C-O: [CH3] (methyl radical) + [O]C(O)CBr, 86.4
C-O: C[O] (methoxy radical) + O[CH]CBr, 86.1
C-O: CO[CH]CBr + [OH] (hydroxyl radical), 94.5
C-C: CO[CH]O + [CH2]Br, 88.9
C-Br: [CH2]C(O)OC + [Br] (bromine atom), 71.7
C-H: [CH2]OC(O)CBr + [H] (hydrogen atom), 97.3
O-H: COC([O])CBr + [H] (hydrogen atom), 108.7
C-H: COC(O)[CH]Br + [H] (hydrogen atom), 101.0

COC(O)CC(=O)O:

C-O: [CH3] (methyl radical) + [O]C(O)CC(=O)O, 86.5
C-O: C[O] (methoxy radical) + O=C(O)C[CH]O, 90.1
C-O: CO[CH]CC(=O)O + [OH] (hydroxyl radical), 101.1
C-C: CO[CH]O + [CH2]C(=O)O, 87.1
C-C: [CH2]C(O)OC + O=[C]O, 95.5
C-O: COC(O)C[C]=O + [OH] (hydroxyl radical), 110.7
C-H: [CH2]OC(O)CC(=O)O + [H] (hydrogen atom), 99.1
C-H: CO[C](O)CC(=O)O + [H] (hydrogen atom), 97.5
O-H: COC([O])CC(=O)O + [H] (hydrogen atom), 108.5
C-H: COC(O)[CH]C(=O)O + [H] (hydrogen atom), 99.8
O-H: COC(O)CC([O])=O + [H] (hydrogen atom), 111.5